## Electron affinities of radicals (computed, isolated molecules, 298.15 K, from a machine-learned potential, ±0.5 kcal/mol)

{"radical": "[C]#CCN=CCC(C)C", "anion": "[C-]#CCN=CCC(C)C", "electron_affinity_kcal_per_mol": 75.0}